**Computed enthalpies of isomers of C16H21F6NS (gas phase, 298.15 K, from a machine-learned potential, ±0.3 kcal/mol)**

| isomer | enthalpy above the lowest of these (kcal/mol) |
| --- | --- |
| CS[C@@H]1CCCCCC[C@@H]1[C@H](c1c[nH]c(C(F)(F)F)c1)C(F)(F)F | 0.0 |
| CS[C@@H]1CCCCCC[C@@H]1[C@@H](c1c[nH]c(C(F)(F)F)c1)C(F)(F)F | 0.6 |
| CS[C@@H]1CCCCCC[C@H]1[C@H](c1c[nH]c(C(F)(F)F)c1)C(F)(F)F | 1.4 |
| CS[C@@H]1CCCCCC[C@H]1[C@@H](c1c[nH]c(C(F)(F)F)c1)C(F)(F)F | 2.8 |